## Bonds broken and formed, calculated (gas phase, 298.15 K, bond dissociation enthalpies in kJ/mol, ±2 kJ/mol)

CC(C)CCCO + chloromethane, CCl -> isobutane, CC(C)C + OCCCCl: ΔH -14 kJ/mol
  broken: C-C in CC(C)CCCO 364, C-Cl in chloromethane, CCl 350
  formed: C-C in isobutane, CC(C)C 369, C-Cl in OCCCCl 359